# Acidities of CCN(C)C(=O)CSC (computed, isolated molecules, 298.15 K, from a machine-learned potential, ±0.5 kcal/mol)

ion formed: atom | deprotonation enthalpy (kcal/mol)
- CCN(C)C(=O)[CH-]SC: C | 364.6